Tautomeric equilibria (computed, gas phase, 298.15 K, from a machine-learned potential, ±1.7 kJ/mol):

| tautomer A | tautomer B | ΔH (A to B) (kJ/mol) | ΔG (A to B) (kJ/mol) | B at equilibrium (%) |
| --- | --- | --- | --- | --- |
| N#CC1CC(Br)OC1=O | N#CC1=C(O)OC(Br)C1 | 61.8 | 61.3 | <1 |